## Bonds broken and formed (calculated, gas phase, 298.15 K, bond dissociation enthalpies in kcal/mol, ±0.5 kcal/mol)

CC(C)CC(N)=O + S → CS + CCCC(N)=O: ΔH 6.2 kcal/mol
  broken: C-C in CC(C)CC(N)=O 88.5, S-H in S 90.9
  formed: C-S in CS 74.4, C-H in CCCC(N)=O 98.8